Computed reaction enthalpies from bond strengths (gas phase, 298.15 K, bond dissociation enthalpies in kcal/mol, from a machine-learned potential, ±0.6 kcal/mol)

c1cc(C2CC2)nc(C2CC2)n1 + hydrogen fluoride (F) → fluorocyclopropane (FC1CC1) + c1cc(C2CC2)ncn1: ΔH 21.3 kcal/mol
  broken: C-C in c1cc(C2CC2)nc(C2CC2)n1 113.1, F-H in hydrogen fluoride (F) 136.3
  formed: C-F in fluorocyclopropane (FC1CC1) 119.8, C-H in c1cc(C2CC2)ncn1 108.3

C#CC=CC(C=O)COC + bromine (BrBr) → COCC(Br)C=O + C#CC=CBr: ΔH -1.7 kcal/mol
  broken: C-C in C#CC=CC(C=O)COC 94.3, Br-Br in bromine (BrBr) 46.0
  formed: C-Br in COCC(Br)C=O 60.2, C-Br in C#CC=CBr 81.8

COC(=O)CC=CCC#N + hydrogen ([H][H]) → CC=CCC#N + methyl formate (COC=O): ΔH -4.8 kcal/mol
  broken: C-C in COC(=O)CC=CCC#N 78.5, H-H in hydrogen ([H][H]) 104.1
  formed: C-H in CC=CCC#N 88.0, C-H in methyl formate (COC=O) 99.4

C=CS(=O)(=O)CCCc1ccccc1 + ammonia (N) → aniline (Nc1ccccc1) + C=CS(=O)(=O)CCC: ΔH 5.3 kcal/mol
  broken: C-C in C=CS(=O)(=O)CCCc1ccccc1 103.8, N-H in ammonia (N) 107.2
  formed: C-N in aniline (Nc1ccccc1) 103.9, C-H in C=CS(=O)(=O)CCC 101.8

N#Cc1cc2cccc(C=O)c2[nH]1 + hydrogen peroxide (OO) → O=Cc1cccc2cc(O)[nH]c12 + N#CO: ΔH -46.2 kcal/mol
  broken: C-C in N#Cc1cc2cccc(C=O)c2[nH]1 138.7, O-O in hydrogen peroxide (OO) 50.1
  formed: C-O in O=Cc1cccc2cc(O)[nH]c12 117.4, C-O in N#CO 117.6

CC(=NO)C1CCSC1 + hydrogen chloride (Cl) → chloromethane (CCl) + ON=CC1CCSC1: ΔH 12.2 kcal/mol
  broken: C-C in CC(=NO)C1CCSC1 97.3, Cl-H in hydrogen chloride (Cl) 103.0
  formed: C-Cl in chloromethane (CCl) 83.6, C-H in ON=CC1CCSC1 104.5